Acidities, computed (isolated molecules, 298.15 K, ±0.8 kcal/mol)

CC(C)(C[Si](C)(C)C(N)C(C)(C)CNN)c1cnc(CCO)o1

| ion formed | atom | deprotonation enthalpy (kcal/mol) |
| --- | --- | --- |
| CC(C)(C[Si](C)(C)C(N)C(C)(C)CNN)c1cnc(CC[O-])o1 | O | 349.7 |
| CC(C)(C[Si](C)(C)C([NH-])C(C)(C)CNN)c1cnc(CCO)o1 | N | 370.6 |
| CC(C)(C[Si](C)(C)C(N)C(C)(C)C[N-]N)c1cnc(CCO)o1 | N | 370.8 |
| CC(C)(C[Si](C)(C)C(N)C(C)(C)CN[NH-])c1cnc(CCO)o1 | N | 382.0 |

CC(C)(C[Si](C)(C)C)C1(O)Cc2nscc2C(CO)(B(O)O)S1

| ion formed | atom | deprotonation enthalpy (kcal/mol) |
| --- | --- | --- |
| CC(C)(C[Si](C)(C)C)C1([O-])Cc2nscc2C(CO)(B(O)O)S1 | O | 327.5 |
| CC(C)(C[Si](C)(C)C)C1(O)Cc2nscc2C(CO)(B([O-])O)S1 | O | 330.1 |